**Isomers (calculated, isolated molecules, 298.15 K)**

**C8H15NO (±0.2 kcal/mol)**

isomer                    enthalpy above the lowest of these (kcal/mol)
C1CC[C@@H]2CNC[C@H]2OC1   2.3
C1CC[C@@H]2CNC[C@@H]2OC1  0.0

**C14H13ClO2 (±0.3 kcal/mol)**

isomer                              enthalpy above the lowest of these (kcal/mol)
C=C/C=C(/CC(C)=O)C(=O)c1ccc(Cl)cc1  1.1
C=C/C=C(\CC(C)=O)C(=O)c1ccc(Cl)cc1  0.0

**C3H9BFNO2 (±0.4 kcal/mol)**

isomer             enthalpy above the lowest of these (kcal/mol)
N[C@@H](CCF)B(O)O  6.7
NC[C@@H](CF)B(O)O  3.0
N[C@@H](CF)CB(O)O  0.0

**C7H14NOP (±0.2 kcal/mol)**

isomer              enthalpy above the lowest of these (kcal/mol)
CCCC(=O)/N=C\P(C)C  1.1
CCCC(=O)/N=C/P(C)C  0.0

**C16H26N2O2 (±0.9 kcal/mol)**

isomer                                                   enthalpy above the lowest of these (kcal/mol)
C(=N/[C@@H]1C[C@@H]2CCCC[C@@H]2CO1)/[C@]12NCC[C@H]1CCO2  23.0
CN1CNC[C@@H](C(O)(O)c2cccc(C(C)(C)C)c2)C1                0.0

**C15H22N2O4 (±0.3 kcal/mol)**

isomer                                              enthalpy above the lowest of these (kcal/mol)
CC(=O)N(C#C[C@@]1(N(C)C(C)C)O[C@@]1(C)O)C(=O)C1CC1  2.0
CC(=O)N(C#C[C@@]1(N(C)C(C)C)O[C@]1(C)O)C(=O)C1CC1   0.0